Conformers (computed, isolated molecules, atoms numbered as in the SMILES, hydrogens last, from a machine-learned potential, ±0.1 kcal/mol)

O[C@@H](F)Cc1ccco1

conformer  shape                                                   relative energy (kcal/mol)
1          H10-O1-C2-F3 -80°; O1-C2-C4-C5 -61°; C2-C4-C5-C6 -111°  0.00
2          H10-O1-C2-F3 -75°; O1-C2-C4-C5 -51°; C2-C4-C5-C6 -43°   0.53
3          H10-O1-C2-F3 72°; O1-C2-C4-C5 71°; C2-C4-C5-C6 -110°    0.83
4          H10-O1-C2-F3 67°; O1-C2-C4-C5 178°; C2-C4-C5-C6 110°    0.86

16
O[C@@H](F)Cc1ccco1 conformer 1, 0.00 kcal/mol
O 2.132 0.397 -1.255
C 1.114 1.317 -1.240
F 0.195 1.025 -2.239
C 0.354 1.383 0.079
C -0.304 0.101 0.434
C -1.595 -0.304 0.503
C -1.570 -1.690 0.870
C -0.266 -2.025 0.991
O 0.529 -0.947 0.730
H 1.833 -0.404 -0.811
H 1.550 2.280 -1.493
H -0.408 2.155 -0.000
H 1.060 1.677 0.857
H -2.457 0.307 0.307
H -2.411 -2.342 1.021
H 0.246 -2.933 1.247

16
O[C@@H](F)Cc1ccco1 conformer 2, 0.53 kcal/mol
O 1.551 1.703 0.704
C 0.711 1.978 -0.344
F 1.316 1.601 -1.541
C -0.631 1.272 -0.264
C -0.487 -0.193 -0.040
C 0.325 -1.152 -0.557
C -0.035 -2.379 0.091
C -1.034 -2.070 0.949
O -1.321 -0.741 0.891
H 1.541 0.749 0.848
H 0.593 3.058 -0.385
H -1.184 1.479 -1.180
H -1.191 1.694 0.570
H 1.071 -1.000 -1.317
H 0.392 -3.353 -0.067
H -1.617 -2.645 1.644

16
O[C@@H](F)Cc1ccco1 conformer 3, 0.83 kcal/mol
O -0.756 2.203 0.658
C 0.506 1.711 0.908
F 1.058 2.379 1.992
C 0.397 0.244 1.262
C 0.037 -0.596 0.096
C -1.074 -1.290 -0.254
C -0.795 -1.889 -1.525
C 0.463 -1.510 -1.849
O 0.991 -0.720 -0.873
H -0.677 3.085 0.287
H 1.186 1.884 0.073
H 1.354 -0.072 1.677
H -0.365 0.143 2.034
H -1.981 -1.356 0.320
H -1.443 -2.513 -2.113
H 1.101 -1.703 -2.691

16
O[C@@H](F)Cc1ccco1 conformer 4, 0.86 kcal/mol
O 0.273 1.999 -2.463
C 0.609 1.195 -1.393
F 1.227 1.960 -0.418
C -0.667 0.612 -0.829
C -0.428 -0.312 0.305
C -0.672 -0.241 1.636
C -0.191 -1.466 2.203
C 0.311 -2.183 1.171
O 0.176 -1.498 0.001
H 1.080 2.304 -2.883
H 1.331 0.425 -1.668
H -1.183 0.094 -1.639
H -1.293 1.440 -0.502
H -1.132 0.585 2.149
H -0.216 -1.767 3.234
H 0.774 -3.148 1.098

OC(O)CC(F)(F)F

conformer  shape                                                                   relative energy (kcal/mol)
1          H9-O1-C2-O3 65°; O1-C2-O3-H11 58°; O1-C2-C4-C5 -58°; C2-C4-C5-F6 71°    0.00
2          H9-O1-C2-O3 55°; O1-C2-O3-H11 64°; O1-C2-C4-C5 -169°; C2-C4-C5-F6 -70°  0.28
3          H9-O1-C2-O3 65°; O1-C2-O3-H11 54°; O1-C2-C4-C5 69°; C2-C4-C5-F6 74°     0.44
4          H9-O1-C2-O3 -175°; O1-C2-O3-H11 49°; O1-C2-C4-C5 -76°; C2-C4-C5-F6 56°  1.03

13
OC(O)CC(F)(F)F conformer 1, 0.00 kcal/mol
O -1.211 -0.784 1.012
C -0.018 -0.060 0.970
O -0.036 1.031 1.855
C 0.286 0.550 -0.387
C 0.367 -0.452 -1.508
F -0.826 -0.954 -1.837
F 0.867 0.120 -2.611
F 1.164 -1.482 -1.200
H -1.921 -0.219 0.694
H 0.752 -0.779 1.249
H -0.190 0.682 2.737
H 1.243 1.064 -0.334
H -0.479 1.284 -0.640

13
OC(O)CC(F)(F)F conformer 2, 0.28 kcal/mol
O -1.069 -1.422 1.241
C -0.146 -0.445 0.838
O -0.369 0.773 1.489
C -0.247 -0.186 -0.655
C 0.869 0.653 -1.220
F 0.824 1.925 -0.831
F 2.071 0.170 -0.869
F 0.820 0.649 -2.560
H -1.950 -1.065 1.097
H 0.829 -0.860 1.091
H -0.222 0.637 2.428
H -1.189 0.313 -0.877
H -0.221 -1.142 -1.172

13
OC(O)CC(F)(F)F conformer 3, 0.44 kcal/mol
O -0.984 -1.063 -1.202
C -0.545 0.233 -0.918
O 0.689 0.514 -1.518
C -0.409 0.521 0.571
C 0.712 -0.201 1.277
F 1.914 0.292 0.999
F 0.551 -0.121 2.605
F 0.743 -1.515 0.973
H -0.365 -1.681 -0.803
H -1.329 0.878 -1.318
H 0.602 0.318 -2.454
H -1.338 0.240 1.062
H -0.242 1.585 0.725

13
OC(O)CC(F)(F)F conformer 4, 1.03 kcal/mol
O -1.445 -1.007 -0.459
C -0.067 -0.754 -0.607
O 0.575 -1.987 -0.649
C 0.525 -0.016 0.583
C 0.179 1.444 0.601
F -1.152 1.652 0.575
F 0.646 2.049 1.693
F 0.683 2.088 -0.460
H -1.922 -0.176 -0.513
H 0.105 -0.192 -1.532
H 0.100 -2.532 -1.282
H 1.610 -0.092 0.550
H 0.161 -0.477 1.499

OC(O)COc1ccccc1

conformer  shape                                                                                       relative energy (kcal/mol)
1          H12-O1-C2-O3 -73°; O1-C2-O3-H14 -50°; O1-C2-C4-O5 -50°; C2-C4-O5-C6 177°; C4-O5-C6-C7 1°    0.00
2          H12-O1-C2-O3 -76°; O1-C2-O3-H14 77°; O1-C2-C4-O5 -63°; C2-C4-O5-C6 180°; C4-O5-C6-C7 -180°  0.23
3          H12-O1-C2-O3 77°; O1-C2-O3-H14 47°; O1-C2-C4-O5 45°; C2-C4-O5-C6 108°; C4-O5-C6-C7 -27°     0.54
4          H12-O1-C2-O3 -68°; O1-C2-O3-H14 -51°; O1-C2-C4-O5 -69°; C2-C4-O5-C6 -179°; C4-O5-C6-C7 0°   1.51